Molecules relaxed and distorted: calculated positions (Å); atoms in the order of the SMILES, hydrogens last

**C[C@@H]1O[C@H]1S(C)(=O)=O**

7.42 eV higher:
atom x y z
C1 -0.86 -0.87 -2.33
C2 -0.03 -0.58 -1.36
O3 -0.27 -1.26 0.04
C4 -0.25 0.24 0.01
S5 0.73 1.05 0.82
C6 0.42 0.48 2.38
O7 0.40 2.53 0.85
O8 2.10 0.79 0.31
H9 -2.05 -0.92 -2.11
H10 -0.61 -1.66 -2.63
H11 -0.93 -0.26 -3.05
H12 1.09 -0.57 -1.33
H13 -1.36 0.52 0.11
H14 -0.38 0.77 2.73
H15 1.02 -0.65 2.48
H16 1.34 1.08 3.22

Relaxed:
atom x y z
C1 -0.98 -0.91 -2.34
C2 -0.01 -0.62 -1.24
O3 -0.24 -1.29 0.01
C4 -0.41 0.11 -0.04
S5 0.81 1.05 0.83
C6 0.61 0.48 2.49
O7 0.41 2.42 0.75
O8 2.11 0.64 0.38
H9 -2.00 -0.92 -1.96
H10 -0.77 -1.89 -2.78
H11 -0.90 -0.16 -3.12
H12 1.04 -0.58 -1.50
H13 -1.42 0.49 0.08
H14 -0.39 0.73 2.83
H15 0.78 -0.59 2.51
H16 1.35 1.01 3.08

**C=C(C)/C=C\N(C)CC(N)=O**

0.25 eV higher:
atom x y z
C1 1.20 -1.21 -1.25
C2 0.58 -1.95 -0.32
C3 0.16 -3.38 -0.68
C4 0.36 -1.49 1.06
C5 0.09 -0.27 1.55
N6 -0.14 0.95 0.89
C7 -0.47 2.04 1.80
C8 -1.02 0.92 -0.26
C9 -0.68 1.92 -1.35
N10 0.57 2.46 -1.27
O11 -1.47 2.20 -2.22
H12 1.54 -0.21 -1.05
H13 1.37 -1.61 -2.25
H14 0.41 -3.67 -1.61
H15 -0.94 -3.45 -0.49
H16 0.60 -4.05 0.10
H17 0.44 -2.26 1.81
H18 0.07 -0.17 2.63
H19 -1.46 1.89 2.26
H20 0.28 2.11 2.58
H21 -0.49 2.97 1.24
H22 -2.06 1.11 0.03
H23 -0.99 -0.06 -0.73
H24 0.88 3.07 -2.00
H25 1.19 2.15 -0.54

Relaxed:
atom x y z
C1 1.20 -1.21 -1.25
C2 0.58 -1.95 -0.32
C3 0.14 -3.36 -0.60
C4 0.36 -1.49 1.06
C5 0.09 -0.27 1.55
N6 -0.14 0.95 0.89
C7 -0.47 2.04 1.80
C8 -1.02 0.92 -0.26
C9 -0.68 1.92 -1.35
N10 0.57 2.46 -1.27
O11 -1.47 2.20 -2.22
H12 1.54 -0.21 -1.05
H13 1.37 -1.61 -2.25
H14 0.41 -3.67 -1.61
H15 -0.94 -3.45 -0.49
H16 0.60 -4.05 0.10
H17 0.44 -2.26 1.81
H18 0.07 -0.17 2.63
H19 -1.46 1.89 2.26
H20 0.28 2.11 2.58
H21 -0.49 2.97 1.24
H22 -2.06 1.11 0.03
H23 -0.99 -0.06 -0.73
H24 0.88 3.07 -2.00
H25 1.19 2.15 -0.54